Relaxed molecules, computed positions (Å). Atoms in the order of the SMILES, hydrogens last

CC(=O)Cc1ccc([N+](=O)[O-])o1:

Angles: C1–C2–O3 123°, C1–C2–C4 117°, O3–C2–C4 120°, C2–C4–C5 112°, C4–C5–C6 133°, C4–C5–O12 117°, C6–C5–O12 110°, C5–C6–C7 107°, C6–C7–C8 105°, C7–C8–N9 130°, C7–C8–O12 113°, N9–C8–O12 117°, C8–N9–O10 116°, C8–N9–O11 118°, O10–N9–O11 126°, C5–O12–C8 106°

atom x y z
C1 1.492 2.162 -0.203
C2 0.297 2.014 -1.103
O3 -0.425 2.937 -1.396
C4 0.020 0.615 -1.656
C5 -0.506 -0.296 -0.610
C6 -1.768 -0.649 -0.235
C7 -1.634 -1.543 0.867
C8 -0.297 -1.648 1.063
N9 0.441 -2.404 2.024
O10 -0.223 -3.086 2.795
O11 1.659 -2.314 2.011
O12 0.412 -0.909 0.191
H13 1.469 1.418 0.593
H14 1.518 3.164 0.214
H15 2.399 1.980 -0.781
H16 0.939 0.193 -2.067
H17 -0.718 0.714 -2.448
H18 -2.679 -0.306 -0.693
H19 -2.398 -2.041 1.435

O=C(NCF)N[N+](=O)[O-]:

Angles: O1–C2–N3 126°, O1–C2–N6 117°, N3–C2–N6 117°, C2–N3–C4 120°, N3–C4–F5 111°, C2–N6–N7 129°, N6–N7–O8 115°, N6–N7–O9 119°, O8–N7–O9 126°

atom x y z
O1 0.766 1.361 1.192
C2 0.345 0.383 0.626
N3 0.278 0.196 -0.712
C4 0.545 1.281 -1.588
F5 -0.604 2.011 -1.831
N6 -0.053 -0.705 1.447
N7 -0.849 -1.785 1.126
O8 -1.315 -2.379 2.075
O9 -0.995 -2.073 -0.051
H10 -0.178 -0.637 -1.046
H11 1.271 1.943 -1.129
H12 0.891 0.897 -2.542
H13 -0.104 -0.494 2.433

N=C(CC1CCC1)c1ccc(Cl)cc1:

Angles: N1–C2–C3 124°, N1–C2–C8 118°, C3–C2–C8 119°, C2–C3–C4 112°, C3–C4–C5 118°, C3–C4–C7 119°, C5–C4–C7 88°, C4–C5–C6 88°, C5–C6–C7 88°, C4–C7–C6 88°, C2–C8–C9 122°, C2–C8–C14 119°, C9–C8–C14 119°, C8–C9–C10 121°, C9–C10–C11 119°, C10–C11–Cl12 119°, C10–C11–C13 121°, Cl12–C11–C13 119°, C11–C13–C14 119°, C8–C14–C13 121°

atom x y z
N1 -2.346 -1.063 0.128
C2 -1.255 -0.516 0.514
C3 -0.014 -1.293 0.874
C4 1.045 -1.199 -0.213
C5 0.761 -1.866 -1.578
C6 2.250 -2.276 -1.628
C7 2.304 -2.086 -0.096
C8 -1.202 0.971 0.556
C9 -0.144 1.657 1.153
C10 -0.124 3.046 1.198
C11 -1.173 3.753 0.633
Cl12 -1.157 5.483 0.681
C13 -2.239 3.096 0.027
C14 -2.247 1.712 -0.007
H15 -2.251 -2.078 0.138
H16 -0.292 -2.341 1.007
H17 0.395 -0.948 1.827
H18 1.339 -0.160 -0.371
H19 0.364 -1.247 -2.379
H20 0.117 -2.738 -1.449
H21 2.494 -3.256 -2.027
H22 2.846 -1.524 -2.140
H23 3.199 -1.649 0.341
H24 2.069 -3.016 0.422
H25 0.679 1.117 1.599
H26 0.692 3.575 1.666
H27 -3.045 3.668 -0.409
H28 -3.066 1.178 -0.466